**Enthalpies of homolysis, calculated (gas phase, 298.15 K, machine-learned potential, ±1.9 kJ/mol)**

N#CC(=O)CCC=O

{"bond": "C-C", "radicals_formed": "[CH2]C(=O)C#N + [CH2]C=O", "enthalpy_of_homolysis_kj_per_mol": 324}
{"bond": "C-C", "radicals_formed": "[CH2]CC(=O)C#N + formyl radical, [CH]=O", "enthalpy_of_homolysis_kj_per_mol": 353}
{"bond": "C-C", "radicals_formed": "N#C[C]=O + [CH2]CC=O", "enthalpy_of_homolysis_kj_per_mol": 369}
{"bond": "C-H", "radicals_formed": "N#CC(=O)CC[C]=O + hydrogen atom, [H]", "enthalpy_of_homolysis_kj_per_mol": 380}
{"bond": "C-H", "radicals_formed": "N#CC(=O)[CH]CC=O + hydrogen atom, [H]", "enthalpy_of_homolysis_kj_per_mol": 386}
{"bond": "C-H", "radicals_formed": "N#CC(=O)C[CH]C=O + hydrogen atom, [H]", "enthalpy_of_homolysis_kj_per_mol": 390}
{"bond": "C-C", "radicals_formed": "[C]#N + O=[C]CCC=O", "enthalpy_of_homolysis_kj_per_mol": 444}

CC(=O)Nc1ccoc1

{"bond": "C-N", "radicals_formed": "acetyl radical, C[C]=O + [NH]c1ccoc1", "enthalpy_of_homolysis_kj_per_mol": 344}
{"bond": "C-C", "radicals_formed": "methyl radical, [CH3] + O=[C]Nc1ccoc1", "enthalpy_of_homolysis_kj_per_mol": 374}
{"bond": "N-H", "radicals_formed": "CC(=O)[N]c1ccoc1 + hydrogen atom, [H]", "enthalpy_of_homolysis_kj_per_mol": 393}
{"bond": "C-H", "radicals_formed": "[CH2]C(=O)Nc1ccoc1 + hydrogen atom, [H]", "enthalpy_of_homolysis_kj_per_mol": 409}
{"bond": "C-N", "radicals_formed": "CC([NH])=O + [c]1ccoc1", "enthalpy_of_homolysis_kj_per_mol": 483}
{"bond": "C-H", "radicals_formed": "CC(=O)Nc1c[c]oc1 + hydrogen atom, [H]", "enthalpy_of_homolysis_kj_per_mol": 501}
{"bond": "C-H", "radicals_formed": "CC(=O)Nc1[c]coc1 + hydrogen atom, [H]", "enthalpy_of_homolysis_kj_per_mol": 503}
{"bond": "C-H", "radicals_formed": "CC(=O)Nc1[c]occ1 + hydrogen atom, [H]", "enthalpy_of_homolysis_kj_per_mol": 509}

Oc1cscc1O

{"bond": "O-H", "radicals_formed": "[O]c1cscc1O + hydrogen atom, [H]", "enthalpy_of_homolysis_kj_per_mol": 326}
{"bond": "C-O", "radicals_formed": "hydroxyl radical, [OH] + Oc1[c]csc1", "enthalpy_of_homolysis_kj_per_mol": 471}
{"bond": "C-H", "radicals_formed": "Oc1[c]scc1O + hydrogen atom, [H]", "enthalpy_of_homolysis_kj_per_mol": 497}

CCc1cc(F)n[nH]1

{"bond": "C-C", "radicals_formed": "methyl radical, [CH3] + [CH2]c1cc(F)n[nH]1", "enthalpy_of_homolysis_kj_per_mol": 325}
{"bond": "C-H", "radicals_formed": "C[CH]c1cc(F)n[nH]1 + hydrogen atom, [H]", "enthalpy_of_homolysis_kj_per_mol": 366}
{"bond": "C-H", "radicals_formed": "[CH2]Cc1cc(F)n[nH]1 + hydrogen atom, [H]", "enthalpy_of_homolysis_kj_per_mol": 424}
{"bond": "N-H", "radicals_formed": "CCC1=CC(F)=N[N]1 + hydrogen atom, [H]", "enthalpy_of_homolysis_kj_per_mol": 429}
{"bond": "C-C", "radicals_formed": "ethyl radical, [CH2]C + Fc1c[c][nH]n1", "enthalpy_of_homolysis_kj_per_mol": 461}
{"bond": "C-H", "radicals_formed": "CCc1[c]c(F)n[nH]1 + hydrogen atom, [H]", "enthalpy_of_homolysis_kj_per_mol": 511}
{"bond": "C-F", "radicals_formed": "CCc1c[c]n[nH]1 + fluorine atom, [F]", "enthalpy_of_homolysis_kj_per_mol": 542}

NCCC(O)O

{"bond": "C-C", "radicals_formed": "[CH2]N + [CH2]C(O)O", "enthalpy_of_homolysis_kj_per_mol": 364}
{"bond": "C-N", "radicals_formed": "amino radical, [NH2] + [CH2]CC(O)O", "enthalpy_of_homolysis_kj_per_mol": 371}
{"bond": "C-H", "radicals_formed": "N[CH]CC(O)O + hydrogen atom, [H]", "enthalpy_of_homolysis_kj_per_mol": 390}
{"bond": "C-H", "radicals_formed": "NCC[C](O)O + hydrogen atom, [H]", "enthalpy_of_homolysis_kj_per_mol": 393}
{"bond": "C-C", "radicals_formed": "[CH2]CN + O[CH]O", "enthalpy_of_homolysis_kj_per_mol": 398}
{"bond": "C-O", "radicals_formed": "NCC[CH]O + hydroxyl radical, [OH]", "enthalpy_of_homolysis_kj_per_mol": 414}
{"bond": "N-H", "radicals_formed": "[NH]CCC(O)O + hydrogen atom, [H]", "enthalpy_of_homolysis_kj_per_mol": 420}
{"bond": "C-H", "radicals_formed": "NC[CH]C(O)O + hydrogen atom, [H]", "enthalpy_of_homolysis_kj_per_mol": 426}
{"bond": "O-H", "radicals_formed": "NCCC([O])O + hydrogen atom, [H]", "enthalpy_of_homolysis_kj_per_mol": 450}

FC(Cl)C1CC1

{"bond": "C-Cl", "radicals_formed": "F[CH]C1CC1 + chlorine atom, [Cl]", "enthalpy_of_homolysis_kj_per_mol": 352}
{"bond": "C-H", "radicals_formed": "F[C](Cl)C1CC1 + hydrogen atom, [H]", "enthalpy_of_homolysis_kj_per_mol": 406}
{"bond": "C-C", "radicals_formed": "F[CH]Cl + [CH]1CC1", "enthalpy_of_homolysis_kj_per_mol": 424}
{"bond": "C-H", "radicals_formed": "FC(Cl)[C]1CC1 + hydrogen atom, [H]", "enthalpy_of_homolysis_kj_per_mol": 448}
{"bond": "C-H", "radicals_formed": "FC(Cl)C1[CH]C1 + hydrogen atom, [H]", "enthalpy_of_homolysis_kj_per_mol": 457}
{"bond": "C-F", "radicals_formed": "fluorine atom, [F] + Cl[CH]C1CC1", "enthalpy_of_homolysis_kj_per_mol": 459}

C=CCOC=CC=O

{"bond": "C-O", "radicals_formed": "allyl radical, [CH2]C=C + [O]C=CC=O", "enthalpy_of_homolysis_kj_per_mol": 223}
{"bond": "C-H", "radicals_formed": "C=C[CH]OC=CC=O + hydrogen atom, [H]", "enthalpy_of_homolysis_kj_per_mol": 351}
{"bond": "C-H", "radicals_formed": "C=CCOC=C[C]=O + hydrogen atom, [H]", "enthalpy_of_homolysis_kj_per_mol": 375}
{"bond": "C-C", "radicals_formed": "vinyl radical, [CH]=C + [CH2]OC=CC=O", "enthalpy_of_homolysis_kj_per_mol": 417}
{"bond": "C-C", "radicals_formed": "[CH]=COCC=C + formyl radical, [CH]=O", "enthalpy_of_homolysis_kj_per_mol": 422}
{"bond": "C-O", "radicals_formed": "C=CC[O] + [CH]=CC=O", "enthalpy_of_homolysis_kj_per_mol": 438}
{"bond": "C-H", "radicals_formed": "C=[C]COC=CC=O + hydrogen atom, [H]", "enthalpy_of_homolysis_kj_per_mol": 460}
{"bond": "C-H", "radicals_formed": "C=CCO[C]=CC=O + hydrogen atom, [H]", "enthalpy_of_homolysis_kj_per_mol": 464}
{"bond": "C-H", "radicals_formed": "[CH]=CCOC=CC=O + hydrogen atom, [H]", "enthalpy_of_homolysis_kj_per_mol": 467}
{"bond": "C-H", "radicals_formed": "C=CCOC=[C]C=O + hydrogen atom, [H]", "enthalpy_of_homolysis_kj_per_mol": 477}